Calculated forces (kJ/mol/Å, ±0.9) and positions (Å), distorted molecules. Atoms in the order of the SMILES, hydrogens last

C/N=C(\[SiH3])CC(=O)O:

Energy above the relaxed shape: 114.6 kJ/mol

C1: force (192.0, -8.3, -423.0); at (-0.264, -1.320, 2.320)
N2: force (78.7, -73.6, 149.9); at (-0.638, -0.100, 1.493)
C3: force (12.1, -67.6, -3.2); at (-0.348, -0.070, 0.256)
Si4: force (-3.9, 38.8, -113.1); at (0.333, -1.525, -0.793)
C5: force (-598.4, -37.4, 262.5); at (-0.623, 1.217, -0.476)
C6: force (193.7, 89.5, -182.2); at (0.519, 1.746, -1.101)
O7: force (-35.8, 74.3, 8.9); at (1.534, 1.115, -1.328)
O8: force (318.3, 132.9, -211.3); at (0.282, 3.024, -1.457)
H9: force (-88.3, 142.5, 130.1); at (0.199, -2.168, 1.626)
H10: force (9.5, 53.1, 39.0); at (0.493, -1.114, 3.049)
H11: force (-192.8, -88.0, 124.0); at (-1.135, -1.681, 2.717)
H12: force (32.3, -33.7, 101.5); at (0.062, -1.104, -2.257)
H13: force (-20.8, 5.8, -10.3); at (1.765, -1.800, -0.519)
H14: force (0.0, 15.2, 15.4); at (-0.429, -2.784, -0.602)
H15: force (209.3, 34.5, 60.3); at (-1.564, 1.041, -1.168)
H16: force (157.2, -141.7, -147.7); at (-1.158, 1.973, 0.293)
H17: force (-263.0, -136.4, 199.0); at (1.114, 3.382, -2.030)

OCC/C=C\C=C\[SiH3]:

Energy above the relaxed shape: 22.8 kJ/mol

O1: force (-32.7, 15.6, -40.4); at (0.572, -0.342, -2.398)
C2: force (-44.0, 20.5, -50.5); at (-0.306, -1.440, -2.398)
C3: force (-68.1, 264.7, 129.6); at (-1.065, -1.602, -1.108)
C4: force (136.5, 88.9, 117.5); at (-0.184, -1.877, 0.062)
C5: force (-115.4, -10.8, -145.2); at (0.371, -0.963, 0.936)
C6: force (28.9, -35.0, -7.5); at (0.094, 0.488, 0.927)
C7: force (-115.1, 22.4, -118.4); at (0.685, 1.344, 1.799)
Si8: force (1.3, -49.7, 17.9); at (0.307, 3.170, 1.763)
H9: force (65.7, 7.6, 72.6); at (1.100, -0.432, -1.620)
H10: force (29.0, -45.8, -20.1); at (0.221, -2.355, -2.616)
H11: force (-0.8, -17.0, -4.0); at (-1.009, -1.237, -3.204)
H12: force (92.8, -137.6, -42.5); at (-1.672, -0.637, -0.901)
H13: force (-83.0, -101.1, -40.9); at (-1.780, -2.373, -1.155)
H14: force (-10.7, -2.6, -5.6); at (0.159, -2.899, 0.188)
H15: force (11.5, -17.5, 25.5); at (1.069, -1.307, 1.677)
H16: force (19.4, -7.3, 40.0); at (-0.568, 0.858, 0.135)
H17: force (66.5, -26.0, 76.3); at (1.339, 0.904, 2.504)
H18: force (-6.4, -5.0, -10.2); at (-0.661, 3.459, 0.697)
H19: force (24.6, 25.6, -1.3); at (1.537, 3.915, 1.518)
H20: force (0.5, 10.1, 7.2); at (-0.267, 3.578, 3.055)

N#CCSSCCCl:

Energy above the relaxed shape: 185.9 kJ/mol

N1: force (-272.5, -31.5, -305.8); at (2.533, 0.888, -0.804)
C2: force (240.3, -40.0, 309.9); at (1.699, 0.740, -1.655)
C3: force (-16.1, 72.0, 308.2); at (0.549, 0.389, -2.510)
S4: force (58.5, 106.7, -92.6); at (-1.033, 0.340, -1.472)
S5: force (61.3, -139.4, 111.3); at (-0.906, -1.291, -0.421)
C6: force (28.9, 136.7, 56.0); at (-0.024, -0.851, 1.147)
C7: force (37.6, 574.8, -311.0); at (-0.876, 0.035, 2.017)
Cl8: force (-341.0, -234.2, 142.4); at (-2.387, -0.397, 2.499)
H9: force (-42.0, 126.3, -185.0); at (0.365, 1.247, -3.057)
H10: force (24.2, -111.7, -94.0); at (0.659, -0.520, -3.009)
H11: force (50.7, -27.1, -60.6); at (0.088, -1.761, 1.742)
H12: force (-122.3, -145.9, -8.9); at (0.939, -0.234, 0.999)
H13: force (58.8, -36.3, -38.9); at (-0.411, 0.523, 2.877)
H14: force (233.7, -250.2, 169.0); at (-1.329, 1.084, 1.275)

C#CC[C@@H]1C(=O)OC[C@@H]1C#C:

Energy above the relaxed shape: 87.4 kJ/mol

C1: force (-1220.6, 238.0, 1225.4); at (-1.851, 2.010, 1.814)
C2: force (1002.0, -193.3, -1006.4); at (-1.085, 1.866, 1.041)
C3: force (-0.4, 2.1, -0.2); at (-0.053, 1.625, 0.034)
C4: force (-2.5, 4.8, -2.7); at (0.701, 0.335, 0.316)
C5: force (-2.9, -1.2, 4.1); at (1.840, 0.100, -0.662)
O6: force (1.9, 2.1, -2.0); at (2.511, 0.918, -1.215)
O7: force (0.3, -3.4, -0.1); at (2.018, -1.233, -0.827)
C8: force (-0.2, 0.4, -0.7); at (1.073, -1.960, -0.029)
C9: force (-0.2, 1.2, -2.0); at (-0.081, -0.983, 0.232)
C10: force (3.2, -0.5, 3.8); at (-1.044, -0.990, -0.868)
C11: force (-2.4, 0.3, -2.2); at (-1.816, -0.994, -1.793)
H12: force (217.7, -46.5, -216.0); at (-2.671, 2.183, 2.627)
H13: force (1.8, 0.2, -0.3); at (-0.510, 1.570, -0.954)
H14: force (-0.1, -2.2, -1.2); at (0.660, 2.449, 0.016)
H15: force (0.8, -0.5, 0.8); at (1.155, 0.392, 1.309)
H16: force (-0.2, -0.6, -0.7); at (0.776, -2.841, -0.587)
H17: force (1.1, -0.2, 0.7); at (1.552, -2.252, 0.905)
H18: force (0.3, -0.4, -0.3); at (-0.592, -1.211, 1.166)
H19: force (0.2, -0.5, -0.2); at (-2.504, -0.996, -2.601)

CO[C@@H](Br)CO:

Energy above the relaxed shape: 423.8 kJ/mol

C1: force (20.9, 730.7, 239.4); at (0.772, -0.005, -1.973)
O2: force (50.0, -52.0, 232.8); at (0.825, -0.087, -0.563)
C3: force (-186.3, -51.0, -2141.7); at (-0.394, -0.050, 0.375)
Br4: force (12.6, 55.5, 80.2); at (-1.312, -1.811, -0.072)
C5: force (573.1, 575.3, 1117.8); at (-0.084, 0.212, 1.541)
O6: force (-100.1, 442.5, 372.1); at (-1.249, 0.362, 2.158)
H7: force (66.7, -182.8, 21.0); at (0.151, 0.967, -2.244)
H8: force (-241.1, -487.9, -251.4); at (0.409, -0.784, -2.403)
H9: force (11.9, -35.0, 69.7); at (1.746, 0.249, -2.402)
H10: force (60.8, -185.4, 252.0); at (-1.004, 0.747, -0.332)
H11: force (76.9, -150.5, 126.8); at (0.667, -0.420, 1.905)
H12: force (20.3, -92.3, -139.9); at (0.360, 1.235, 1.771)
H13: force (-365.7, -567.0, 21.2); at (-1.573, -0.441, 2.087)

COc1ccc(-c2ccc(CN)cc2)cc1:

Energy above the relaxed shape: 37.6 kJ/mol

C1: force (84.2, 23.6, 89.8); at (0.607, 5.578, -1.541)
O2: force (-22.9, 76.7, -55.7); at (1.244, 4.434, -2.057)
C3: force (109.4, -206.2, -68.0); at (0.863, 3.286, -1.504)
C4: force (-8.6, -282.7, 11.4); at (0.006, 3.133, -0.451)
C5: force (65.5, 92.4, -68.5); at (-0.296, 1.819, 0.030)
C6: force (-138.4, -87.6, 164.7); at (0.307, 0.707, -0.553)
C7: force (34.6, 6.4, -21.3); at (-0.043, -0.650, -0.034)
C8: force (26.2, -28.6, 13.1); at (0.919, -1.654, 0.044)
C9: force (-66.6, 69.4, 14.9); at (0.624, -2.934, 0.528)
C10: force (13.0, 135.3, -57.9); at (-0.663, -3.235, 0.973)
C11: force (-150.8, -87.9, 72.9); at (-0.980, -4.559, 1.517)
N12: force (-36.0, -35.5, -37.1); at (-0.851, -4.691, 2.982)
C13: force (-114.6, -144.7, 26.0); at (-1.625, -2.210, 0.890)
C14: force (88.9, -16.5, 8.6); at (-1.335, -0.975, 0.378)
C15: force (56.6, 29.2, -111.7); at (1.189, 0.864, -1.591)
C16: force (11.1, 84.1, -27.1); at (1.466, 2.120, -2.073)
H17: force (13.3, 37.8, -29.0); at (1.000, 6.411, -2.089)
H18: force (-36.4, -25.0, -8.1); at (-0.469, 5.566, -1.624)
H19: force (-35.1, 13.3, -27.7); at (0.912, 5.685, -0.485)
H20: force (-97.4, 193.7, 98.1); at (-0.492, 3.908, -0.010)
H21: force (10.1, 1.4, -17.2); at (-0.970, 1.706, 0.874)
H22: force (16.7, 1.2, -10.4); at (1.933, -1.426, -0.238)
H23: force (49.6, -27.1, -12.6); at (1.374, -3.688, 0.613)
H24: force (70.4, 33.0, 20.8); at (-2.027, -4.857, 1.254)
H25: force (40.9, -31.4, -12.6); at (-0.361, -5.312, 1.064)
H26: force (-16.8, 14.2, -14.2); at (-1.441, -4.037, 3.473)
H27: force (63.9, 12.8, 16.6); at (0.083, -4.469, 3.251)
H28: force (105.5, 31.9, -11.6); at (-2.687, -2.463, 1.149)
H29: force (-101.9, 97.4, -14.5); at (-2.097, -0.265, 0.296)
H30: force (-2.9, 7.0, 26.1); at (1.609, 0.009, -2.114)
H31: force (-31.2, 12.2, 42.1); at (2.138, 2.233, -2.933)

C[Si](C)(C)O/C=C/C(=O)O:

Energy above the relaxed shape: 111.0 kJ/mol

C1: force (182.2, 103.8, -136.9); at (-0.648, -0.331, 2.303)
Si2: force (-28.0, -244.3, 222.8); at (-1.247, 0.260, 0.576)
C3: force (-25.7, 144.1, 161.4); at (-2.422, 1.594, 0.739)
C4: force (202.8, 97.0, -285.3); at (-2.027, -1.211, -0.215)
O5: force (16.9, 165.9, -89.6); at (0.035, 0.750, -0.267)
C6: force (-264.0, -403.2, 322.3); at (1.103, 0.086, -0.641)
C7: force (338.7, 469.2, -378.5); at (2.087, 0.510, -1.303)
C8: force (170.4, 145.5, -182.9); at (3.195, -0.351, -1.636)
O9: force (-23.5, -317.5, 142.0); at (3.373, -1.468, -1.337)
O10: force (-375.1, 386.5, 103.4); at (4.138, 0.238, -2.452)
H11: force (-24.9, 21.1, -12.4); at (0.063, -1.169, 2.191)
H12: force (-101.6, -80.3, -8.9); at (-0.034, 0.487, 2.787)
H13: force (-71.2, 3.0, 86.3); at (-1.464, -0.710, 2.862)
H14: force (-49.8, 32.9, -68.6); at (-2.748, 1.961, -0.204)
H15: force (-10.9, -17.9, -39.7); at (-1.916, 2.425, 1.269)
H16: force (33.2, -22.9, -64.6); at (-3.273, 1.377, 1.416)
H17: force (3.0, 17.2, 32.5); at (-2.353, -0.953, -1.242)
H18: force (-231.4, -103.6, 165.2); at (-2.861, -1.575, 0.233)
H19: force (23.2, -20.2, 36.9); at (-1.338, -2.025, -0.418)
H20: force (-13.2, 87.9, -36.5); at (1.166, -0.975, -0.271)
H21: force (-10.0, -177.4, 90.1); at (2.124, 1.572, -1.753)
H22: force (259.1, -287.0, -59.1); at (4.805, -0.319, -2.678)

CN(Cc1ccncc1)C(=O)C[C@@H]1CO1:

Energy above the relaxed shape: 189.2 kJ/mol

C1: force (-48.7, -76.3, -294.3); at (1.627, 0.326, -0.770)
N2: force (30.9, 92.1, 20.5); at (0.676, -0.786, -0.667)
C3: force (432.1, 544.5, 113.4); at (0.929, -1.651, 0.493)
C4: force (37.4, -153.5, -454.7); at (0.516, -1.031, 1.853)
C5: force (463.9, 45.5, 232.0); at (1.402, -0.624, 2.745)
C6: force (-274.6, 25.8, -89.3); at (1.029, -0.071, 3.972)
N7: force (44.4, -211.7, -243.4); at (-0.279, 0.197, 4.274)
C8: force (-252.1, 202.1, 195.6); at (-1.110, -0.305, 3.270)
C9: force (-226.0, 21.6, 75.9); at (-0.800, -0.847, 2.042)
C10: force (-68.6, -380.7, 290.2); at (-0.446, -0.942, -1.437)
O11: force (164.4, 313.9, -176.3); at (-1.234, -1.912, -1.071)
C12: force (239.2, 110.3, 172.7); at (-0.697, -0.073, -2.635)
C13: force (-341.8, 52.0, -85.0); at (-1.427, 1.155, -2.179)
C14: force (170.7, -215.2, 40.6); at (-1.436, 2.370, -3.068)
O15: force (81.1, -3.8, -2.1); at (-0.765, 2.325, -1.796)
H16: force (27.0, 24.4, 13.5); at (1.168, 1.036, -1.455)
H17: force (-81.5, 20.0, 98.7); at (2.595, 0.008, -1.264)
H18: force (49.8, 45.8, 137.1); at (1.719, 0.820, 0.147)
H19: force (-147.1, -29.5, -5.5); at (2.070, -1.752, 0.517)
H20: force (-266.2, -529.4, -75.9); at (0.466, -2.470, 0.303)
H21: force (-194.8, 8.7, 20.6); at (2.539, -0.749, 2.564)
H22: force (146.4, 46.8, 97.3); at (1.681, 0.204, 4.728)
H23: force (137.1, -24.0, -16.6); at (-2.208, -0.121, 3.488)
H24: force (78.4, 11.2, 86.1); at (-1.576, -1.101, 1.280)
H25: force (-124.2, -63.7, -148.9); at (-1.247, -0.710, -3.238)
H26: force (-93.8, -41.1, 17.4); at (0.276, 0.239, -3.101)
H27: force (187.1, 27.7, -57.1); at (-2.439, 0.952, -1.652)
H28: force (-1.7, 22.2, 45.8); at (-0.813, 2.314, -3.967)
H29: force (-169.1, 114.5, -8.4); at (-2.227, 3.026, -3.079)